Reaction energies, computed (gas phase, 298.15 K, machine-learned potential, ±0.04 eV)

reaction: heat of reaction (eV)
- O=[N+]([O-])c1ccc(C2CCC(CCl)C2)c([N+](=O)[O-])c1 + O ⇌ O=[N+]([O-])c1ccc(C2CCC(CCl)C2)cc1 + O[N+](=O)[O-]: 1.053
- O=[N+]([O-])c1ccc(C2CCC(CCl)C2)cc1Cl + Cl ⇌ O=[N+]([O-])c1ccc(C2CCC(CCl)C2)cc1 + ClCl: 0.966
- ClC(Cc1ccc2ccccc2n1)C1CCCO1 ⇌ C(=CC1CCCO1)c1ccc2ccccc2n1 + Cl: 0.632
- O=[N+]([O-])c1cc(C=CC2CCCO2)nc2ccccc12 + O ⇌ C(=CC1CCCO1)c1ccc2ccccc2n1 + O[N+](=O)[O-]: 1.112
- CC(=O)OC1CC(C(C)(C)C)CCC1(O)O ⇌ CC(=O)OC1CC(C(C)(C)C)CCC1=O + O: 0.399
- CC(=O)O + CC(C)(C)C1CCC(=O)C(O)C1 ⇌ CC(=O)OC1CC(C(C)(C)C)CCC1=O + O: -0.018